# Computed isomers (isolated molecules, 298.15 K, from a machine-learned potential, ±1.3 kJ/mol)

## C7H9F3O3

| isomer | relative enthalpy (kJ/mol) |
| --- | --- |
| COC(=O)[C@H]1CO[C@@H](C(F)(F)F)C1 | 5 |
| COC(=O)[C@H]1CO[C@H](C(F)(F)F)C1 | 0 |

## C6H8OS

| isomer | relative enthalpy (kJ/mol) |
| --- | --- |
| C=CCCC(=S)C=O | 25 |
| C#CC(=S)CCCO | 117 |
| C=CCC(=S)C(C)=O | 2 |
| C=C(C)C(=S)CC=O | 0 |
| C=CC(=S)C[C@H]1CO1 | 102 |

## C14H18F2N2O2

| isomer | relative enthalpy (kJ/mol) |
| --- | --- |
| ON[C@H]1CC[C@@H]2CC[C@H](C(F)F)[C@H]2c2cc(O)ncc21 | 2 |
| ON[C@H]1CC[C@H]2CC[C@H](C(F)F)[C@H]2c2cc(O)ncc21 | 4 |
| ON[C@H]1CC[C@H]2CC[C@@H](C(F)F)[C@@H]2c2cc(O)ncc21 | 0 |
| ON[C@H]1CC[C@H]2CC[C@@H](C(F)F)[C@H]2c2cc(O)ncc21 | 20 |